Calculated conformers (gas phase, atoms numbered as in the SMILES, hydrogens last, ±0.1 kcal/mol)

**Cc1ccc(CC(O)(O)c2ccc(C)cc2)cc1**

| conformer | shape | relative energy (kcal/mol) |
| --- | --- | --- |
| 1 | C4-C5-C6-C7 83°; C5-C6-C7-O8 53°; C6-C7-O8-H26 -50°; C6-C7-O9-H27 179°; C6-C7-C10-C11 79° | 0.00 |
| 2 | C4-C5-C6-C7 97°; C5-C6-C7-O8 -176°; C6-C7-O8-H26 -58°; C6-C7-O9-H27 -175°; C6-C7-C10-C11 85° | 0.72 |
| 3 | C4-C5-C6-C7 -97°; C5-C6-C7-O8 -66°; C6-C7-O8-H26 176°; C6-C7-O9-H27 58°; C6-C7-C10-C11 90° | 0.74 |
| 4 | C4-C5-C6-C7 89°; C5-C6-C7-O8 -179°; C6-C7-O8-H26 177°; C6-C7-O9-H27 57°; C6-C7-C10-C11 99° | 0.98 |
| 5 | C4-C5-C6-C7 89°; C5-C6-C7-O8 -62°; C6-C7-O8-H26 -57°; C6-C7-O9-H27 -177°; C6-C7-C10-C11 78° | 0.99 |

**Cc1ccc(CC(O)(O)c2ccc(N)cc2)cc1**

| conformer | shape | relative energy (kcal/mol) |
| --- | --- | --- |
| 1 | C4-C5-C6-C7 83°; C5-C6-C7-O8 -67°; C6-C7-O8-H26 178°; C6-C7-O9-H27 -49°; C6-C7-C10-C11 83° | 0.00 |
| 2 | C4-C5-C6-C7 82°; C5-C6-C7-O8 -67°; C6-C7-O8-H26 179°; C6-C7-O9-H27 -51°; C6-C7-C10-C11 77° | 0.02 |
| 3 | C4-C5-C6-C7 82°; C5-C6-C7-O8 -65°; C6-C7-O8-H26 175°; C6-C7-O9-H27 58°; C6-C7-C10-C11 92° | 0.64 |
| 4 | C4-C5-C6-C7 83°; C5-C6-C7-O8 177°; C6-C7-O8-H26 58°; C6-C7-O9-H27 175°; C6-C7-C10-C11 92° | 0.65 |
| 5 | C4-C5-C6-C7 97°; C5-C6-C7-O8 65°; C6-C7-O8-H26 -175°; C6-C7-O9-H27 -56°; C6-C7-C10-C11 84° | 0.66 |

**Cc1ccc(CC(O)(O)c2ccncc2)cc1**

| conformer | shape | relative energy (kcal/mol) |
| --- | --- | --- |
| 1 | C4-C5-C6-C7 95°; C5-C6-C7-O8 68°; C6-C7-O8-H25 -174°; C6-C7-O9-H26 49°; C6-C7-C10-C11 96° | 0.00 |
| 2 | C4-C5-C6-C7 -80°; C5-C6-C7-O8 -175°; C6-C7-O8-H25 -58°; C6-C7-O9-H26 -177°; C6-C7-C10-C11 -92° | 0.83 |
| 3 | C4-C5-C6-C7 99°; C5-C6-C7-O8 -175°; C6-C7-O8-H25 -56°; C6-C7-O9-H26 -178°; C6-C7-C10-C11 86° | 0.87 |
| 4 | C4-C5-C6-C7 94°; C5-C6-C7-O8 -177°; C6-C7-O8-H25 179°; C6-C7-O9-H26 58°; C6-C7-C10-C11 95° | 1.17 |

**N#CC(O)(O)CS**

| conformer | shape | relative energy (kcal/mol) |
| --- | --- | --- |
| 1 | C2-C3-O4-H8 -68°; C2-C3-O5-H9 -164°; C2-C3-C6-S7 172°; C3-C6-S7-H12 65° | 0.00 |
| 2 | C2-C3-O4-H8 -74°; C2-C3-O5-H9 -68°; C2-C3-C6-S7 68°; C3-C6-S7-H12 -70° | 1.44 |
| 3 | C2-C3-O4-H8 169°; C2-C3-O5-H9 69°; C2-C3-C6-S7 -169°; C3-C6-S7-H12 104° | 1.72 |
| 4 | C2-C3-O4-H8 -55°; C2-C3-O5-H9 178°; C2-C3-C6-S7 -59°; C3-C6-S7-H12 -62° | 3.49 |
| 5 | C2-C3-O4-H8 -56°; C2-C3-O5-H9 174°; C2-C3-C6-S7 57°; C3-C6-S7-H12 57° | 3.87 |

**N#CC(O)(O)Cc1ccc(Cl)cc1**

| conformer | shape | relative energy (kcal/mol) |
| --- | --- | --- |
| 1 | C2-C3-O4-H14 65°; C2-C3-O5-H15 169°; C2-C3-C6-C7 -171°; C3-C6-C7-C8 96° | 0.00 |
| 2 | C2-C3-O4-H14 57°; C2-C3-O5-H15 177°; C2-C3-C6-C7 58°; C3-C6-C7-C8 83° | 1.51 |
| 3 | C2-C3-O4-H14 -50°; C2-C3-O5-H15 50°; C2-C3-C6-C7 180°; C3-C6-C7-C8 90° | 3.15 |
| 4 | C2-C3-O4-H14 46°; C2-C3-O5-H15 -46°; C2-C3-C6-C7 180°; C3-C6-C7-C8 180° | 5.91 |

**N#CC(O)(O)Cc1ccc(N)cc1**

| conformer | shape | relative energy (kcal/mol) |
| --- | --- | --- |
| 1 | C2-C3-O4-H14 -68°; C2-C3-O5-H15 -165°; C2-C3-C6-C7 170°; C3-C6-C7-C8 81°; C9-C10-N11-H20 26° | 0.00 |
| 2 | C2-C3-O4-H14 73°; C2-C3-O5-H15 66°; C2-C3-C6-C7 -67°; C3-C6-C7-C8 -91°; C9-C10-N11-H20 26° | 0.89 |
| 3 | C2-C3-O4-H14 -58°; C2-C3-O5-H15 -175°; C2-C3-C6-C7 -57°; C3-C6-C7-C8 97°; C9-C10-N11-H20 -26° | 2.13 |
| 4 | C2-C3-O4-H14 -61°; C2-C3-O5-H15 -173°; C2-C3-C6-C7 61°; C3-C6-C7-C8 -87°; C9-C10-N11-H20 156° | 2.30 |
| 5 | C2-C3-O4-H14 -61°; C2-C3-O5-H15 -172°; C2-C3-C6-C7 61°; C3-C6-C7-C8 -86°; C9-C10-N11-H20 -26° | 2.45 |